Enthalpies of isomers (calculated, gas phase, 298.15 K, from a machine-learned potential, ±0.2 kcal/mol)

C8H13BrO2:

isomer: relative enthalpy (kcal/mol)
CC(C)(C)[C@@H]1C[C@@H](Br)OC1=O: 0.0
CC(C)(C)[C@@H]1C[C@H](Br)OC1=O: 2.3

C9H18N2O:

CN(C)[C@H]1CC[C@H](C(N)=O)CC1: 0.0
CN(C)[C@H]1CC[C@@H](C(N)=O)CC1: 1.0

C10H10O4:

CC(=O)O[C@@H]1O[C@H]1Oc1ccccc1: 0.0
CC(=O)O[C@@H]1O[C@@H]1Oc1ccccc1: 1.4